**Calculated conformers of CN(C)CN(C)c1cc(C(=O)O)c2cnccc2c1 (isolated molecules, atoms numbered as in the SMILES, hydrogens last, from a machine-learned potential, ±0.4 kJ/mol)**

| conformer | shape | ΔE (kJ/mol) |
| --- | --- | --- |
| 1 | C1-N2-C4-N5 -63°; N2-C4-N5-C6 114°; C4-N5-C7-C8 -166°; C8-C9-C10-O11 162°; C9-C10-O12-H32 178° | 0.0 |
| 2 | C1-N2-C4-N5 -170°; N2-C4-N5-C6 67°; C4-N5-C7-C8 -6°; C8-C9-C10-O11 169°; C9-C10-O12-H32 179° | 0.2 |
| 3 | C1-N2-C4-N5 68°; N2-C4-N5-C6 58°; C4-N5-C7-C8 -33°; C8-C9-C10-O11 23°; C9-C10-O12-H32 179° | 1.1 |
| 4 | C1-N2-C4-N5 -69°; N2-C4-N5-C6 -77°; C4-N5-C7-C8 149°; C8-C9-C10-O11 -160°; C9-C10-O12-H32 -178° | 2.0 |
| 5 | C1-N2-C4-N5 -67°; N2-C4-N5-C6 -88°; C4-N5-C7-C8 7°; C8-C9-C10-O11 -166°; C9-C10-O12-H32 -179° | 3.1 |